Electron affinities of radicals (computed, isolated molecules, 298.15 K, machine-learned potential, ±0.5 kcal/mol):

radical: anion; electron affinity (kcal/mol)
- C#CC1CC[C](CC)C1=O: C#CC1CC[C-](CC)C1=O; 41.5
- C#C[C]1CCC(CC)C1=O: C#C[C-]1CCC(CC)C1=O; 46.9
- [O]CC1CN(Br)CCO1: [O-]CC1CN(Br)CCO1; 52.9
- [O]c1ccc2c(C=O)c[nH]c2c1: O=Cc1c[nH]c2cc([O-])ccc12; 54.7
- [CH2]C(=O)CC(=O)OC(C=C)c1ccc(Cl)cc1: C=CC(OC(=O)CC([CH2-])=O)c1ccc(Cl)cc1; 56.4
- FC(F)(F)C1CCCCC1[S]: FC(F)(F)C1CCCCC1[S-]; 56.4
- C=CC(OC(=O)[CH]C(C)=O)c1ccc(Cl)cc1: C=CC(OC(=O)[CH-]C(C)=O)c1ccc(Cl)cc1; 69.7
- O=CC1=C[N]c2cc(O)ccc21: O=Cc1c[n-]c2cc(O)ccc12; 71.3
- [C]#CC1CCC(CC)C1=O: [C-]#CC1CCC(CC)C1=O; 74.9
- [C]#CCCCC(Br)c1cccs1: [C-]#CCCCC(Br)c1cccs1; 77.5